A relaxed molecule: computed positions (pm); atoms in the order of the SMILES, hydrogens last

CC(=O)OCC(=O)/N=C/OC(F)(F)F

Double bonds: C2=O3, C6=O7, N8=C9

Angles: C1–C2–O3 126°, C1–C2–O4 111°, O3–C2–O4 123°, C2–O4–C5 114°, O4–C5–C6 111°, C5–C6–O7 124°, C5–C6–N8 111°, O7–C6–N8 124°, C6–N8–C9 115°, N8–C9–O10 124°, C9–O10–C11 119°, O10–C11–F12 106°, O10–C11–F13 112°, O10–C11–F14 112°, F12–C11–F13 109°, F12–C11–F14 109°, F13–C11–F14 109°

Positions:
C1 -306.9 -262.8 -25.0
C2 -221.9 -140.0 -23.8
O3 -193.3 -72.2 -119.0
O4 -177.4 -112.7 101.1
C5 -86.6 -4.5 106.7
C6 44.9 -39.6 40.9
O7 76.5 -150.7 7.8
N8 128.9 73.7 29.9
C9 189.4 84.1 -80.0
O10 277.7 183.0 -108.6
C11 307.2 276.8 -12.6
F12 396.8 357.2 -66.5
F13 201.1 347.9 21.2
F14 358.8 222.1 95.9
H15 -359.7 -269.5 -119.4
H16 -241.9 -349.3 -13.2
H17 -376.6 -261.6 58.5
H18 -127.4 84.5 59.2
H19 -68.6 16.1 212.0
H20 179.0 17.9 -165.2